**Conformers, computed (gas phase, atoms numbered as in the SMILES, hydrogens last, ±0.1 kcal/mol)**

**Cc1ccc2c(Cl)nc(N(C)CCl)nc2c1**

conformer: shape | energy above the lowest (kcal/mol)
1: N8-C9-N10-C11 173°; C9-N10-C12-Cl13 81° | 0.00
2: N8-C9-N10-C11 173°; C9-N10-C12-Cl13 81° | 0.01
3: N8-C9-N10-C11 15°; C9-N10-C12-Cl13 -82° | 0.41

**Cc1ccc2c(NN/C=N/O)cc(S(C)(=O)=O)cc2c1**

1: C5-C6-N7-N8 170°; C6-N7-N8-C9 -95°; N7-N8-C9-N10 13°; C9-N10-O11-H29 -179°; C12-C13-S14-C15 81° | 0.00
2: C5-C6-N7-N8 168°; C6-N7-N8-C9 -95°; N7-N8-C9-N10 11°; C9-N10-O11-H29 -174°; C12-C13-S14-C15 -82° | 0.24
3: C5-C6-N7-N8 -167°; C6-N7-N8-C9 -87°; N7-N8-C9-N10 138°; C9-N10-O11-H29 171°; C12-C13-S14-C15 -78° | 1.18
4: C5-C6-N7-N8 -70°; C6-N7-N8-C9 -91°; N7-N8-C9-N10 11°; C9-N10-O11-H29 177°; C12-C13-S14-C15 -81° | 1.91

**Cc1ccc2c(NN/C=N\O)cc(S(C)(=O)=O)cc2c1**

1: C5-C6-N7-N8 170°; C6-N7-N8-C9 87°; N7-N8-C9-N10 -152°; C9-N10-O11-H29 174°; C12-C13-S14-C15 -77° | 0.00
2: C5-C6-N7-N8 -167°; C6-N7-N8-C9 -91°; N7-N8-C9-N10 153°; C9-N10-O11-H29 -175°; C12-C13-S14-C15 -77° | 0.72
3: C5-C6-N7-N8 -172°; C6-N7-N8-C9 -138°; N7-N8-C9-N10 -160°; C9-N10-O11-H29 179°; C12-C13-S14-C15 78° | 1.47
4: C5-C6-N7-N8 -167°; C6-N7-N8-C9 57°; N7-N8-C9-N10 -158°; C9-N10-O11-H29 176°; C12-C13-S14-C15 79° | 2.17

**Cc1ccc2c(OC[N+](=O)[O-])cccc2c1Cl**

1: C5-C6-O7-C8 -172°; C6-O7-C8-N9 -77°; O7-C8-N9-O10 -12° | 0.00
2: C5-C6-O7-C8 -135°; C6-O7-C8-N9 80°; O7-C8-N9-O10 179° | 1.26
3: C5-C6-O7-C8 -81°; C6-O7-C8-N9 -87°; O7-C8-N9-O10 179° | 1.46
4: C5-C6-O7-C8 180°; C6-O7-C8-N9 179°; O7-C8-N9-O10 -178° | 2.68

**Cc1ccc2c(c1)[C@H]([Si](C)(C)COCCCCO)C2**

1: C6-C8-Si9-C10 68°; C8-Si9-C12-O13 53°; Si9-C12-O13-C14 173°; C12-O13-C14-C15 178°; O13-C14-C15-C16 -79°; hydrogen bond O18-H···O13 1.83 Å | 0.00
2: C6-C8-Si9-C10 69°; C8-Si9-C12-O13 56°; Si9-C12-O13-C14 179°; C12-O13-C14-C15 -179°; O13-C14-C15-C16 -52°; hydrogen bond O18-H···O13 1.92 Å | 1.39
3: C6-C8-Si9-C10 55°; C8-Si9-C12-O13 48°; Si9-C12-O13-C14 178°; C12-O13-C14-C15 174°; O13-C14-C15-C16 60° | 1.90
4: C6-C8-Si9-C10 -40°; C8-Si9-C12-O13 -59°; Si9-C12-O13-C14 -176°; C12-O13-C14-C15 179°; O13-C14-C15-C16 -54° | 2.43
5: C6-C8-Si9-C10 -51°; C8-Si9-C12-O13 50°; Si9-C12-O13-C14 -179°; C12-O13-C14-C15 173°; O13-C14-C15-C16 -76° | 2.92

**Cc1ccc2c(c1)C[C@H](S(C)(=O)=O)[C@H](Cn1ccnn1)N2**

1: C8-C9-S10-C11 -58°; C9-C14-C15-N16 161°; C14-C15-N16-C17 -118°; hydrogen bond N21-H···N20 2.17 Å | 0.00
2: C8-C9-S10-C11 -57°; C9-C14-C15-N16 59°; C14-C15-N16-C17 -103° | 0.14
3: C8-C9-S10-C11 74°; C9-C14-C15-N16 167°; C14-C15-N16-C17 -103° | 0.61
4: C8-C9-S10-C11 -179°; C9-C14-C15-N16 -176°; C14-C15-N16-C17 108° | 1.26
5: C8-C9-S10-C11 166°; C9-C14-C15-N16 164°; C14-C15-N16-C17 -119°; hydrogen bond N21-H···N20 2.27 Å | 1.37